**Computed bonds broken and formed (isolated molecules, 298.15 K, bond dissociation enthalpies in kcal/mol, machine-learned potential, ±0.5 kcal/mol)**

CN=NCC(=O)O + Cl -> O=C(O)Cl + CN=NC
Broken: C-C in CN=NCC(=O)O 77.6, Cl-H in Cl 103.0
Formed: C-Cl in O=C(O)Cl 84.1, C-H in CN=NC 89.0
ΔH = 180.6 - 173.1 = 7.5 kcal/mol

CN=NCC(C)(C)C + CCl -> C + CN=NCC(C)(C)CCl
Broken: H-C in CN=NCC(C)(C)C 102.7, C-Cl in CCl 83.6
Formed: H-C in C 104.7, C-Cl in CN=NCC(C)(C)CCl 86.0
ΔH = 186.3 - 190.7 = -4.4 kcal/mol

CN=NCC(C)=O + [H][H] -> CN=NCC=O + C
Broken: C-C in CN=NCC(C)=O 84.8, H-H in [H][H] 104.1
Formed: C-H in CN=NCC=O 89.1, C-H in C 104.7
ΔH = 188.9 - 193.8 = -4.9 kcal/mol